Bonds broken and formed, calculated (isolated molecules, 298.15 K, bond dissociation enthalpies in kJ/mol, ±2 kJ/mol):

NC=COP(=O)(O)O + Br -> O=P(O)(O)OC=CBr + N: ΔH 21 kJ/mol
  broken: C-N in NC=COP(=O)(O)O 447, Br-H in Br 365
  formed: C-Br in O=P(O)(O)OC=CBr 342, N-H in N 449

C#CCOOC + [H][H] -> COO + C#CC: ΔH -75 kJ/mol
  broken: O-C in C#CCOOC 230, H-H in [H][H] 435
  formed: O-H in COO 357, C-H in C#CC 383

CS(=O)(=O)CC(N)CS + Br -> SCBr + CS(=O)(=O)CCN: ΔH 45 kJ/mol
  broken: C-C in CS(=O)(=O)CC(N)CS 311, Br-H in Br 365
  formed: C-Br in SCBr 261, C-H in CS(=O)(=O)CCN 370

CC(C)(C)CNCBr + Cl -> CC(C)(CCl)CNCBr + [H][H]: ΔH 63 kJ/mol
  broken: C-H in CC(C)(C)CNCBr 429, Cl-H in Cl 431
  formed: C-Cl in CC(C)(CCl)CNCBr 362, H-H in [H][H] 435